**Interaction energies of CC(=O)F and benzene, c1ccccc1, C···C, calculated (isolated molecules, molecules kept rigid in the shapes that they have in contact, zero with the same shapes far apart, ±0.004 eV)**

distance (Å)	interaction energy (eV)
2.85	-0.087
3.05	-0.169
3.25	-0.188
3.45	-0.177
3.65	-0.156
3.95	-0.121
4.25	-0.091
4.75	-0.057
5.25	-0.036
6.25	-0.016
7.25	-0.008
9.25	-0.003